Enthalpies of homolysis (calculated, isolated molecules, 298.15 K, machine-learned potential, ±0.6 kcal/mol):

CC(=O)Oc1cc(OC(F)(F)F)n[nH]1:

bond: radicals formed; enthalpy of homolysis (kcal/mol)
- C-C: [CH3] (methyl radical) + O=[C]Oc1cc(OC(F)(F)F)n[nH]1; 97.2
- C-O: C[C]=O (acetyl radical) + [O]c1cc(OC(F)(F)F)n[nH]1; 66.8
- C-O: CC([O])=O + FC(F)(F)Oc1c[c][nH]n1; 105.8
- C-O: CC(=O)Oc1c[c]n[nH]1 + [O]C(F)(F)F; 113.8
- C-O: CC(=O)Oc1cc([O])n[nH]1 + F[C](F)F; 79.4
- C-F: CC(=O)Oc1cc(O[C](F)F)n[nH]1 + [F] (fluorine atom); 126.9
- C-H: [CH2]C(=O)Oc1cc(OC(F)(F)F)n[nH]1 + [H] (hydrogen atom); 98.2
- C-H: CC(=O)Oc1[c]c(OC(F)(F)F)n[nH]1 + [H] (hydrogen atom); 123.0
- N-H: CC(=O)OC1=CC(OC(F)(F)F)=N[N]1 + [H] (hydrogen atom); 99.3

CC(=O)Oc1cc(S(C)(=O)=O)[nH]n1:

- C-C: [CH3] (methyl radical) + CS(=O)(=O)c1cc(O[C]=O)n[nH]1; 95.3
- C-O: C[C]=O (acetyl radical) + CS(=O)(=O)c1cc([O])n[nH]1; 76.9
- C-O: CC([O])=O + CS(=O)(=O)c1c[c]n[nH]1; 104.7
- C-S: CC(=O)Oc1c[c][nH]n1 + C[S](=O)=O; 87.1
- C-S: CC(=O)Oc1cc([S](=O)=O)[nH]n1 + [CH3] (methyl radical); 73.7
- C-H: [CH2]C(=O)Oc1cc(S(C)(=O)=O)[nH]n1 + [H] (hydrogen atom); 98.4
- C-H: CC(=O)Oc1[c]c(S(C)(=O)=O)[nH]n1 + [H] (hydrogen atom); 122.2
- C-H: [CH2]S(=O)(=O)c1cc(OC(C)=O)n[nH]1 + [H] (hydrogen atom); 104.2
- N-H: CC(=O)OC1=N[N]C(S(C)(=O)=O)=C1 + [H] (hydrogen atom); 104.9

CC(=O)Oc1cc([N+](=O)[O-])n[nH]1:

- C-C: [CH3] (methyl radical) + O=[C]Oc1cc([N+](=O)[O-])n[nH]1; 98.1
- C-O: C[C]=O (acetyl radical) + [O]c1cc([N+](=O)[O-])n[nH]1; 69.6
- C-O: CC([O])=O + O=[N+]([O-])c1c[c][nH]n1; 106.2
- C-H: [CH2]C(=O)Oc1cc([N+](=O)[O-])n[nH]1 + [H] (hydrogen atom); 98.3
- C-H: CC(=O)Oc1[c]c([N+](=O)[O-])n[nH]1 + [H] (hydrogen atom); 123.9
- N-H: CC(=O)OC1=CC([N+](=O)[O-])=N[N]1 + [H] (hydrogen atom); 105.5
- C-N: CC(=O)Oc1c[c]n[nH]1 + O=[N+][O-]; 73.9

CC(=O)c1cc(-c2ccc(N)cc2)[nH]n1:

- C-C: [CH3] (methyl radical) + Nc1ccc(-c2cc([C]=O)n[nH]2)cc1; 87.4
- C-C: C[C]=O (acetyl radical) + Nc1ccc(-c2c[c]n[nH]2)cc1; 104.4
- C-C: CC(=O)c1c[c][nH]n1 + Nc1cc[c]cc1; 127.7
- C-N: CC(=O)c1cc(-c2cc[c]cc2)[nH]n1 + [NH2] (amino radical); 105.1
- C-H: [CH2]C(=O)c1cc(-c2ccc(N)cc2)[nH]n1 + [H] (hydrogen atom); 95.9
- C-H: CC(=O)c1[c]c(-c2ccc(N)cc2)[nH]n1 + [H] (hydrogen atom); 121.8
- C-H: CC(=O)c1cc(-c2[c]cc(N)cc2)[nH]n1 + [H] (hydrogen atom); 111.7
- C-H: CC(=O)c1cc(-c2c[c]c(N)cc2)[nH]n1 + [H] (hydrogen atom); 113.5
- N-H: CC(=O)c1cc(-c2ccc([NH])cc2)[nH]n1 + [H] (hydrogen atom); 90.5
- N-H: CC(=O)C1=N[N]C(c2ccc(N)cc2)=C1 + [H] (hydrogen atom); 97.4

CC(=O)c1cc(-c2ccccc2)[nH]n1:

- C-C: [CH3] (methyl radical) + O=[C]c1cc(-c2ccccc2)[nH]n1; 87.6
- C-C: C[C]=O (acetyl radical) + [c]1cc(-c2ccccc2)[nH]n1; 104.3
- C-C: CC(=O)c1c[c][nH]n1 + [c]1ccccc1 (phenyl radical); 126.0
- C-H: [CH2]C(=O)c1cc(-c2ccccc2)[nH]n1 + [H] (hydrogen atom); 95.9
- C-H: CC(=O)c1[c]c(-c2ccccc2)[nH]n1 + [H] (hydrogen atom); 121.8
- C-H: CC(=O)c1cc(-c2[c]cccc2)[nH]n1 + [H] (hydrogen atom); 111.8
- C-H: CC(=O)c1cc(-c2c[c]ccc2)[nH]n1 + [H] (hydrogen atom); 112.9
- C-H: CC(=O)c1cc(-c2cc[c]cc2)[nH]n1 + [H] (hydrogen atom); 113.2
- N-H: CC(=O)C1=N[N]C(c2ccccc2)=C1 + [H] (hydrogen atom); 101.2

CC(=O)c1cc(Br)n[nH]1:

- C-C: [CH3] (methyl radical) + O=[C]c1cc(Br)n[nH]1; 88.7
- C-C: C[C]=O (acetyl radical) + Brc1c[c][nH]n1; 106.6
- C-Br: CC(=O)c1c[c]n[nH]1 + [Br] (bromine atom); 84.7
- C-H: [CH2]C(=O)c1cc(Br)n[nH]1 + [H] (hydrogen atom); 96.3
- C-H: CC(=O)c1[c]c(Br)n[nH]1 + [H] (hydrogen atom); 121.8
- N-H: CC(=O)C1=CC(Br)=N[N]1 + [H] (hydrogen atom); 107.1

CC(=O)c1cc(C#N)n[nH]1:

- C-C: [CH3] (methyl radical) + N#Cc1cc([C]=O)[nH]n1; 89.2
- C-C: C[C]=O (acetyl radical) + N#Cc1c[c][nH]n1; 107.0
- C-C: CC(=O)c1c[c]n[nH]1 + [C]#N; 136.4
- C-H: [CH2]C(=O)c1cc(C#N)n[nH]1 + [H] (hydrogen atom); 96.2
- C-H: CC(=O)c1[c]c(C#N)n[nH]1 + [H] (hydrogen atom); 122.0
- N-H: CC(=O)C1=CC(C#N)=N[N]1 + [H] (hydrogen atom); 111.4

CC(=O)c1cc(C(C)=O)[nH]n1:

- C-C: [CH3] (methyl radical) + CC(=O)c1cc([C]=O)n[nH]1; 88.1
- C-C: C[C]=O (acetyl radical) + CC(=O)c1c[c]n[nH]1; 104.6
- C-C: CC(=O)c1c[c][nH]n1 + C[C]=O (acetyl radical); 107.2
- C-C: CC(=O)c1cc([C]=O)[nH]n1 + [CH3] (methyl radical); 88.9
- C-H: [CH2]C(=O)c1cc(C(C)=O)[nH]n1 + [H] (hydrogen atom); 95.9
- C-H: CC(=O)c1[c]c(C(C)=O)[nH]n1 + [H] (hydrogen atom); 122.0
- C-H: [CH2]C(=O)c1cc(C(C)=O)n[nH]1 + [H] (hydrogen atom); 96.2
- N-H: CC(=O)C1=CC(C(C)=O)=N[N]1 + [H] (hydrogen atom); 112.8